Binding of pairs of molecules (calculated, isolated molecules, best geometry found, against the relaxed molecules far apart, machine-learned potential, ±0.4 kJ/mol):

| pair | binding energy (kJ/mol) | closest contact |
| --- | --- | --- |
| C[C@@H]([SiH3])C#N with methane, C | 6.1 | H···H 2.66 Å |
| [C-]#[N+]CC with furan, c1ccoc1 | 17.0 | H···O 2.73 Å |
| CC[C@@H](Cl)CN with ethylene oxide, C1CO1 | 18.6 | H···O 2.12 Å |
| CS[C@@H](C)C#N with fluoroform, FC(F)F | 18.8 | N···H 2.50 Å |
| hydrogen cyanide, C#N with hydroxylamine, NO | 20.2 | H···O 2.03 Å |
| CP(C)C[SiH3] with toluene, Cc1ccccc1 | 21.8 | H···H 2.34 Å |
| C[C@@H](F)C(F)F with aniline, Nc1ccccc1 | 22.6 | H···N 2.62 Å |
| formate, O=C[O-] with tetrahydrofuran, C1CCOC1 | 50.7 | O···H 2.33 Å |